# Heats of reaction (computed, gas phase, 298.15 K, ±0.5 kcal/mol)

reaction: type; ΔH (kcal/mol); ΔG (kcal/mol)
CCC(Br)C(C)C + ClCl → CCC(Br)C(C)CCl + Cl: chlorination of a saturated carbon; -28.5; -27.7
CCC(Br)C(C)C + C → CC(C)C + CCCBr: exchange of groups with methane; 5.0; 3.3
CCC(Br)C(C)C → CC=CC(C)C + Br: loss of hydrogen bromide; 17.3; 6.0
CCC(Br)C(C)C + C → CC + CCC(Br)CC: exchange of groups with methane; 3.7; 2.5
CCC(Br)C(C)C → CCC=C(C)C + Br: loss of hydrogen bromide; 16.9; 5.3
CCC(Br)C(C)C + Cl → CCC(Cl)C(C)C + Br: exchange of bromine for chlorine; 1.9; 1.9
CCC(Br)C(C)C + N → CCC(N)C(C)C + Br: exchange of bromine for amino; 6.9; 7.7
CCC(Br)C(C)C + ClCl → CC(C)C(Br)C(C)Cl + Cl: chlorination of a saturated carbon; -29.2; -28.1